Enthalpies of isomers (calculated, gas phase, 298.15 K)

**C16H22O3S2Si (±1.3 kJ/mol)**

isomer,relative enthalpy (kJ/mol)
C=C[C@H]1OC[C@](/C=C/[Si](C)(C)C)(S(=O)(=O)c2ccccc2)S1,0.0
C=C[C@H]1OC[C@@](/C=C/[Si](C)(C)C)(S(=O)(=O)c2ccccc2)S1,1.2
C=C[C@H]1OC[C@@](/C=C\[Si](C)(C)C)(S(=O)(=O)c2ccccc2)S1,18.1
C=C[C@H]1OC[C@](/C=C\[Si](C)(C)C)(S(=O)(=O)c2ccccc2)S1,24.5

**C8H15N7O2S (±1.2 kJ/mol)**

isomer,relative enthalpy (kJ/mol)
CC(=O)[C@]1(Sc2ncon2)[C@@H](NN)NCN[C@H]1N,0.0
CC(=O)[C@]1(Sc2ncon2)[C@H](NN)NCN[C@@H]1N,5.9
CC(=O)[C@]1(Sc2ncon2)[C@@H](NN)NCN[C@@H]1N,10.9
CC(=O)[C@]1(Sc2ncon2)[C@H](NN)NCN[C@H]1N,24.2

**C14H18N2O (±1.1 kJ/mol)**

isomer,relative enthalpy (kJ/mol)
CO/C(CC(C)C)=N/Cc1ccc(C#N)cc1,0.0
CO/C(CC(C)C)=N\Cc1ccc(C#N)cc1,16.3

**C11H17N7O (±3 kJ/mol)**

isomer,relative enthalpy (kJ/mol)
N#C[C@H]1OC[C@@H]2CNCC[C@@H]2N1CCc1nn[nH]n1,0.0
CCn1nnc(N)c1CCCc1cc(OC)nnn1,30.9